**Calculated acidities (isolated molecules, 298.15 K, machine-learned potential, ±2 kJ/mol)**

**CC(C)c1cccc(NN)c1**

| ion formed | atom | deprotonation enthalpy (kJ/mol) |
| --- | --- | --- |
| CC(C)c1cccc([N-]N)c1 | N | 1516.2 |
| CC(C)c1cccc(N[NH-])c1 | N | 1590.1 |

**CC(=O)Nc1cccc(C(=O)NCC=O)c1**

| ion formed | atom | deprotonation enthalpy (kJ/mol) |
| --- | --- | --- |
| CC(=O)Nc1cccc(C(=O)[N-]CC=O)c1 | N | 1433.2 |
| CC(=O)[N-]c1cccc(C(=O)NCC=O)c1 | N | 1435.2 |
| CC(=O)Nc1cccc(C(=O)N[CH-]C=O)c1 | C | 1443.5 |
| [CH2-]C(=O)Nc1cccc(C(=O)NCC=O)c1 | C | 1515.9 |

**NC1CCCC(N[N+](=O)[O-])C1**

| ion formed | atom | deprotonation enthalpy (kJ/mol) |
| --- | --- | --- |
| NC1CCCC([N-][N+](=O)[O-])C1 | N | 1420.8 |
| [NH-]C1CCCC(N[N+](=O)[O-])C1 | N | 1604.6 |

**COC(=O)c1nc(CN)c[nH]1**

| ion formed | atom | deprotonation enthalpy (kJ/mol) |
| --- | --- | --- |
| COC(=O)c1nc(CN)c[n-]1 | N | 1421.2 |
| COC(=O)c1nc(C[NH-])c[nH]1 | N | 1635.0 |

**CC(C)(C)C1CC(c2ccccc2)OC1=O**

| ion formed | atom | deprotonation enthalpy (kJ/mol) |
| --- | --- | --- |
| CC(C)(C)[C-]1CC(c2ccccc2)OC1=O | C | 1518.4 |